**Proton affinities (calculated, gas phase, 298.15 K, ±3 kJ/mol)**

**O=C(NC[N+](=O)[O-])OCc1ccccc1**

ion formed,atom,proton affinity (kJ/mol)
O=[N+]([O-])CNC(=[OH+])OCc1ccccc1,O,847
O=C(NC[N+](=O)[O-])[OH+]Cc1ccccc1,O,781

**O=S(=O)(CC(F)(F)F)NCc1ccccc1**

ion formed,atom,proton affinity (kJ/mol)
O=S(=[OH+])(CC(F)(F)F)NCc1ccccc1,O,798

**CC(=O)NCNC(=O)C(CS)S(C)(=O)=O**

ion formed,atom,proton affinity (kJ/mol)
CC(=[OH+])NCNC(=O)C(CS)S(C)(=O)=O,O,922
CC(=O)NCNC(=[OH+])C(CS)S(C)(=O)=O,O,909